Relaxed molecules: calculated positions (Å); atoms in no particular order

25
C7H14BO2P
H 0.797 -0.869 1.315
O -3.138 3.491 -0.082
H 1.959 -3.754 -1.145
H -1.726 2.718 2.100
H -0.828 -3.113 -1.506
P 0.972 -1.537 -1.088
H 1.700 -3.236 0.532
H -0.787 -2.666 0.212
B -2.245 2.462 -0.082
C -0.681 -2.289 -0.806
C 0.576 1.008 0.168
H -1.466 -1.556 -0.992
C -1.350 2.280 1.181
H 3.055 -2.585 -0.413
H 0.310 1.296 -0.840
C 2.032 0.692 0.367
H 0.310 1.561 2.241
O -2.233 1.641 -1.179
H -3.663 3.499 -0.885
C 2.017 -2.910 -0.460
H -1.628 0.905 -1.088
C -0.175 1.637 1.270
H 2.683 0.802 -0.489
H 2.469 0.959 1.318
C 1.038 -0.434 0.350

Bonds of each atom but hydrogen, with their lengths:
O2: B9 1.362, H19 0.959
P6: C10 1.838, C20 1.836, C25 1.814
B9: O2 1.362, C13 1.559, O18 1.370
C10: H5 1.091, P6 1.838, H8 1.091, H12 1.090
C11: H15 1.082, C16 1.503, C22 1.474, C25 1.525
C13: H4 1.085, B9 1.559, C22 1.342
C16: C11 1.503, H23 1.081, H24 1.080, C25 1.502
O18: B9 1.370, H21 0.957
C20: H3 1.089, P6 1.836, H7 1.091, H14 1.089
C22: C11 1.474, C13 1.342, H17 1.088
C25: H1 1.086, P6 1.814, C11 1.525, C16 1.502

Double bond: C13=C22

SMILES: CP(C)[C@H]1C[C@@H]1/C=C\B(O)O

Atoms in the order of the SMILES: C20, P6, C10, C25, C16, C11, C22, C13, B9, O2, O18


28
C13H14O
H 1.218 -4.828 1.270
C 1.854 -1.558 0.706
C -0.125 -0.366 -0.024
C 1.911 -4.071 0.908
C -0.891 2.968 -1.825
C -1.549 3.670 -0.708
C -0.781 -1.590 -0.124
C -0.131 -2.781 0.186
C 1.207 -0.370 0.398
C -0.837 0.922 -0.350
H -1.998 4.626 -0.939
H 0.856 1.981 -1.169
C -0.154 1.693 -1.480
O -0.916 3.411 -2.958
C -0.981 1.823 0.877
H -1.847 0.668 -0.686
H -1.599 1.331 1.630
C -1.569 3.157 0.531
H -0.001 1.973 1.343
H -0.666 -3.718 0.104
H 2.681 -3.923 1.664
H 1.747 0.564 0.490
H 2.885 -1.534 1.035
H -2.030 3.724 1.331
H 2.396 -4.466 0.015
H -0.059 1.092 -2.382
C 1.197 -2.785 0.603
H -1.815 -1.613 -0.446

Bonds of each atom but hydrogen, with their lengths:
C2: C9 1.387, H23 1.082, C27 1.396
C3: C7 1.392, C9 1.397, C10 1.507
C4: H1 1.088, H21 1.089, H25 1.090, C27 1.502
C5: C6 1.474, C13 1.513, O14 1.217
C6: C5 1.474, H11 1.081, C18 1.341
C7: C3 1.392, C8 1.392, H28 1.083
C8: C7 1.392, H20 1.082, C27 1.392
C9: C2 1.387, C3 1.397, H22 1.083
C10: C3 1.507, C13 1.529, C15 1.529, H16 1.094
C13: C5 1.513, C10 1.529, H12 1.095, H26 1.088
O14: C5 1.217
C15: C10 1.529, H17 1.091, C18 1.498, H19 1.095
C18: C6 1.341, C15 1.498, H24 1.084
C27: C2 1.396, C4 1.502, C8 1.392

Double bonds: C5=O14, C6=C18
Aromatic bonds: C2:C9, C2:C27, C3:C7, C3:C9, C7:C8, C8:C27

SMILES: Cc1ccc([C@H]2CC=CC(=O)C2)cc1

Atoms in the order of the SMILES: C4, C27, C2, C9, C3, C10, C15, C18, C6, C5, O14, C13, C7, C8


15
C4H6N2O3
N 2.435 1.833 -0.279
H 1.290 0.763 1.085
H -2.770 -1.629 -0.520
C 1.127 1.190 0.098
C -2.124 -1.751 0.351
H -1.617 -2.710 0.244
N 0.820 0.220 -0.907
O 3.371 1.091 -0.512
C -0.169 -0.567 -0.779
H -2.721 -1.742 1.256
O 2.470 3.054 -0.280
H -0.341 -1.269 -1.591
H 0.396 1.990 0.153
O -1.050 0.170 1.291
C -1.118 -0.639 0.390

Bonds of each atom but hydrogen, with their lengths:
N1: C4 1.505, O8 1.217, O11 1.222
C4: N1 1.505, H2 1.088, N7 1.430, H13 1.085
C5: H3 1.091, H6 1.090, H10 1.084, C15 1.500
N7: C4 1.430, C9 1.270
O8: N1 1.217
C9: N7 1.270, H12 1.087, C15 1.507
O11: N1 1.222
O14: C15 1.213
C15: C5 1.500, C9 1.507, O14 1.213

Double bonds: N1=O11, N7=C9, O14=C15

SMILES: CC(=O)/C=N\C[N+](=O)[O-]

Atoms in the order of the SMILES: C5, C15, O14, C9, N7, C4, N1, O11, O8